Calculated reaction energies (isolated molecules, 298.15 K, ±3 kJ/mol)

reaction: type; heat of reaction (kJ/mol); Gibbs energy of reaction (kJ/mol)
NCCc1cccc(CN)c1 + ClCl (chlorine) -> NCc1cccc(C(Cl)CN)c1 + Cl (hydrogen chloride): chlorination of a saturated carbon; -128; -125
NCCc1cccc(CN)c1 + C (methane) -> CCc1cccc(CN)c1 + CN (methylamine): exchange of groups with methane; 23; 13
NCCc1cccc(CN)c1 + ClCl (chlorine) -> NCCc1cccc(CN)c1Cl + Cl (hydrogen chloride): chlorination of the aromatic ring; -125; -122
NCCc1cccc(CN)c1 + C (methane) -> CCN (ethylamine) + Cc1cccc(CN)c1: exchange of groups with methane; 15; 3
CC(=O)Oc1cccc(OCBr)c1 + C (methane) -> CC (ethane) + O=COc1cccc(OCBr)c1: exchange of groups with methane; 43; 42
CC(=O)Oc1cccc(OCBr)c1 + O[N+](=O)[O-] (nitric acid) -> CC(=O)Oc1cccc(OCBr)c1[N+](=O)[O-] + O (water): nitration of the aromatic ring with nitric acid; -90; -83
CC(=O)Oc1cccc(OCBr)c1 + ClCl (chlorine) -> CC(=O)Oc1cc(OCBr)ccc1Cl + Cl (hydrogen chloride): chlorination of the aromatic ring; -115; -112
CC(=O)Oc1cccc(OCBr)c1 + ClCl (chlorine) -> O=C(CCl)Oc1cccc(OCBr)c1 + Cl (hydrogen chloride): chlorination of a saturated carbon; -95; -90
C=Cc1nc2ccc(Cl)cc2[nH]1 + O (water) -> CC(O)c1nc2ccc(Cl)cc2[nH]1: addition of water to the C=C bond; -45; 3
C=Cc1nc2ccc(Cl)cc2[nH]1 + O[N+](=O)[O-] (nitric acid) -> C=Cc1nc2ccc(Cl)c([N+](=O)[O-])c2[nH]1 + O (water): nitration of the aromatic ring with nitric acid; -108; -100
C=Cc1nc2ccc(Cl)cc2[nH]1 + O (water) -> OCCc1nc2ccc(Cl)cc2[nH]1: addition of water to the C=C bond; -42; 8
C=Cc1nc2ccc(Cl)cc2[nH]1 + Br (hydrogen bromide) -> Clc1ccc2nc(CCBr)[nH]c2c1: addition of hydrogen bromide to the C=C bond; -65; -19
COc1nc2ccc(C=O)cc2[nH]1 + OO (hydrogen peroxide) -> COc1nc2ccc(C(=O)O)cc2[nH]1 + O (water): oxidation of the C(=O)-H group with hydrogen peroxide; -363; -357
COc1nc2ccc(C=O)cc2[nH]1 + CN (methylamine) -> CN=Cc1ccc2nc(OC)[nH]c2c1 + O (water): imine formation with methylamine; -18; -13
COc1nc2ccc(C=O)cc2[nH]1 + O (water) -> COc1nc2ccc(C(O)O)cc2[nH]1: hydration of the carbonyl group; -8; 39
COc1nc2ccc(C=O)cc2[nH]1 + ClCl (chlorine) -> O=Cc1ccc2nc(OCCl)[nH]c2c1 + Cl (hydrogen chloride): chlorination of a saturated carbon; -117; -113